**Reaction thermochemistry (calculated, isolated molecules, 298.15 K, ±0.03 eV)**

reaction	type	ΔH (eV)
C[Si](C)(C)c1cc(-c2cccs2)on1 + O[N+](=O)[O-] → C[Si](C)(C)c1cc(-c2sccc2[N+](=O)[O-])on1 + O	nitration of the aromatic ring with nitric acid	-1.101
C[Si](C)(C)c1cc(-c2cccs2)on1 + ClCl → C[Si](C)(C)c1noc(-c2cccs2)c1Cl + Cl	chlorination of the aromatic ring	-1.163
C[Si](C)(C)c1cc(-c2cccs2)on1 + ClCl → C[Si](C)(CCl)c1cc(-c2cccs2)on1 + Cl	chlorination of a saturated carbon	-1.104
C[Si](C)(C)c1cc(-c2cccs2)on1 + O[N+](=O)[O-] → C[Si](C)(C)c1cc(-c2ccc([N+](=O)[O-])s2)on1 + O	nitration of the aromatic ring with nitric acid	-1.119
CC(=O)CCBc1ccc([N+](=O)[O-])cc1 + O → CC(O)(O)CCBc1ccc([N+](=O)[O-])cc1	hydration of the carbonyl group	-0.203
CC(=O)CCBc1ccc([N+](=O)[O-])cc1 + CO → COC(C)(O)CCBc1ccc([N+](=O)[O-])cc1	addition of methanol to the carbonyl group	-0.356
CN(C)C1CC(Br)C(=O)O1 → CN(C)C1C=CC(=O)O1 + Br	loss of hydrogen bromide	0.453
CN(C)C1CC(Br)C(=O)O1 + Cl → CN(C)C1CC(Cl)C(=O)O1 + Br	exchange of bromine for chlorine	0.110
CN(C)C1CC(Br)C(=O)O1 + ClCl → CN(C)C1(Cl)CC(Br)C(=O)O1 + Cl	chlorination of a saturated carbon	-1.416
CN(C)C1CC(Br)C(=O)O1 + ClCl → CN(C)C1OC(=O)C(Br)C1Cl + Cl	chlorination of a saturated carbon	-1.125
Cc1cccc(S(N)(=O)=O)c1 + O[N+](=O)[O-] → Cc1cccc(S(N)(=O)=O)c1[N+](=O)[O-] + O	nitration of the aromatic ring with nitric acid	-1.054
Cc1cccc(S(N)(=O)=O)c1 + ClCl → Cc1cc(Cl)cc(S(N)(=O)=O)c1 + Cl	chlorination of the aromatic ring	-1.245
Cc1cccc(S(N)(=O)=O)c1 + O[N+](=O)[O-] → Cc1ccc([N+](=O)[O-])c(S(N)(=O)=O)c1 + O	nitration of the aromatic ring with nitric acid	-1.079
Cc1cccc(S(N)(=O)=O)c1 + ClCl → NS(=O)(=O)c1cccc(CCl)c1 + Cl	chlorination of a saturated carbon	-1.155
CP(C)CC(=N)C(C)(C)C + C → CC(C)(C)C + CP(C)CC=N	exchange of groups with methane	0.217
CP(C)CC(=N)C(C)(C)C + ClCl → CP(C)C(Cl)C(=N)C(C)(C)C + Cl	chlorination of a saturated carbon	-1.217
CP(C)CC(=N)C(C)(C)C + [H][H] → CP(C)CC(N)C(C)(C)C	hydrogenation of the C=N bond	-0.885
CP(C)CC(=N)C(C)(C)C + C → CC(=N)CP(C)C + CC(C)C	exchange of groups with methane	0.096
C=CC(OC=N)S(C)(=O)=O + [H][H] → C=CC(OCN)S(C)(=O)=O	hydrogenation of the C=N bond	-0.761
C=CC(OC=N)S(C)(=O)=O + Cl → CC(Cl)C(OC=N)S(C)(=O)=O	addition of hydrogen chloride to the C=C bond	-0.697
C=CC(OC=N)S(C)(=O)=O + C → C=C + CC(OC=N)S(C)(=O)=O	exchange of groups with methane	0.136
C=CC(OC=N)S(C)(=O)=O + C → C=CC + CS(=O)(=O)COC=N	exchange of groups with methane	0.238
O=C(O)C(Cc1ccccc1)NC1SCCCC1C(=O)O + ClCl → O=C(O)C(Cc1ccc(Cl)cc1)NC1SCCCC1C(=O)O + Cl	chlorination of the aromatic ring	-1.114
O=C(O)C(Cc1ccccc1)NC1SCCCC1C(=O)O + O[N+](=O)[O-] → O=C(O)C(Cc1ccccc1[N+](=O)[O-])NC1SCCCC1C(=O)O + O	nitration of the aromatic ring with nitric acid	-0.963
O=C(O)C(Cc1ccccc1)NC1SCCCC1C(=O)O + CO → COC(=O)C1CCCSC1NC(Cc1ccccc1)C(=O)O + O	esterification with methanol	0.009
O=C(O)C(Cc1ccccc1)NC1SCCCC1C(=O)O + ClCl → O=C(O)C(Cc1ccccc1)NC1SCCCC1(Cl)C(=O)O + Cl	chlorination of a saturated carbon	-0.878
CC(C)COCC(C)(C)C + ClCl → CC(C)COC(Cl)C(C)(C)C + Cl	chlorination of a saturated carbon	-1.499
CC(C)COCC(C)(C)C + ClCl → CC(C)C(Cl)OCC(C)(C)C + Cl	chlorination of a saturated carbon	-1.518
CC(C)COCC(C)(C)C + C → CC(C)(C)C + COCC(C)C	exchange of groups with methane	0.252
CC(C)COCC(C)(C)C + C → CC(C)C + CCOCC(C)C	exchange of groups with methane	0.237
COc1nc(C(N)=O)cs1 + ClCl → NC(=O)c1csc(OCCl)n1 + Cl	chlorination of a saturated carbon	-1.218
COc1nc(C(N)=O)cs1 + ClCl → COc1nc(C(N)=O)c(Cl)s1 + Cl	chlorination of the aromatic ring	-0.948
COc1nc(C(N)=O)cs1 + O[N+](=O)[O-] → COc1nc(C(N)=O)c([N+](=O)[O-])s1 + O	nitration of the aromatic ring with nitric acid	-0.703
COc1nc(C(N)=O)cs1 + O → COc1nc(C(=O)O)cs1 + N	hydrolysis of the C(=O)-N bond	0.184
O=C(O)c1cccc(C=CCBr)c1 + ClCl → O=C(O)c1cccc(C=CCBr)c1Cl + Cl	chlorination of the aromatic ring	-0.993
O=C(O)c1cccc(C=CCBr)c1 + C → C=CCBr + Cc1cccc(C(=O)O)c1	exchange of groups with methane	0.303
O=C(O)c1cccc(C=CCBr)c1 + C → Cc1cccc(C=CCBr)c1 + O=CO	exchange of groups with methane	0.422
O=C(O)c1cccc(C=CCBr)c1 + ClCl → O=C(O)c1cc(C=CCBr)ccc1Cl + Cl	chlorination of the aromatic ring	-1.028
COC(O)(CS)CC(=O)O + ClCl → COC(O)(CC(=O)O)C(S)Cl + Cl	chlorination of a saturated carbon	-1.103
COC(O)(CS)CC(=O)O + C → CC(=O)O + COC(C)(O)CS	exchange of groups with methane	0.032
COC(O)(CS)CC(=O)O + C → CCC(O)(CS)OC + O=CO	exchange of groups with methane	0.366
COC(O)(CS)CC(=O)O → COC(=CS)CC(=O)O + O	loss of water	0.727